**Proton affinities, calculated (gas phase, 298.15 K, machine-learned potential, ±0.5 kcal/mol)**

**C=CC(C(C)=O)S(C)=O**

ion formed: atom | proton affinity (kcal/mol)
- C=CC(C(C)=O)S(C)=[OH+]: O | 215.3

**COCNC(=O)c1cccc(N(C)C)c1**

- COCNC(=[OH+])c1cccc(N(C)C)c1: O | 223.3
- COCNC(=O)c1cccc([NH+](C)C)c1: N | 223.0